A distorted molecule, calculated positions (Å) and forces (eV/Å, ±0.009). Atoms in the order of the SMILES, hydrogens last

C=C[C@H](O)CC(C)=O

Energy above the relaxed shape: 8.52 eV

atom  x (Å)  y (Å)  z (Å)  Fx (eV/Å)  Fy (eV/Å)  Fz (eV/Å)
C1    -2.50  1.86   0.70   7.19       -2.59      4.32
C2    -1.53  1.44   -0.16  -4.32      2.79       0.43
C3    -0.20  0.95   0.04   2.32       1.40       3.58
O4    0.70   1.90   -0.64  2.82       -2.25      -0.26
C5    -0.18  -0.51  -0.33  5.22       2.17       42.64
C6    1.37   -0.97  0.10   -6.82      -3.33      -3.50
C7    1.49   -2.37  -0.10  5.12       -4.68      -3.01
O8    2.30   -0.40  0.42   4.75       5.50       2.25
H9    -2.00  1.77   1.80   -2.12      0.34       -2.06
H10   -3.42  2.24   0.58   -2.77      1.11       -0.86
H11   -1.86  1.73   -1.10  0.28       -0.39      -2.44
H12   0.14   1.10   1.15   -1.08      -0.65      -1.61
H13   1.72   1.59   -0.52  -3.97      0.81       -0.12
H14   -0.22  -0.53  -1.05  -2.84      -2.89      -40.38
H15   -0.87  -1.13  0.40   1.24       1.35       -2.10
H16   1.54   -2.87  -1.17  -1.16      1.61       1.79
H17   0.96   -2.97  0.53   -2.37      -1.51      1.42
H18   2.56   -2.75  0.18   -1.50      1.20       -0.11